Computed interaction energies (gas phase, molecules kept rigid in the shapes that they have in contact, zero with the same shapes far apart, machine-learned potential, ±0.4 kJ/mol)

C=CC(C)=O and Cl (hydrogen chloride), O···Cl:

distance (Å): interaction energy (kJ/mol)
- 2.72: -11
- 2.92: -27
- 3.12: -30
- 3.32: -29
- 3.52: -25
- 3.82: -19
- 4.12: -14
- 4.62: -8
- 5.12: -5
- 6.12: -2
- 7.12: -1
- 9.12: 0

CC(=N)C(N)=O and OC=O, O···H:

- 1.25: -15
- 1.45: -64
- 1.65: -74
- 1.85: -69
- 2.05: -59
- 2.35: -44
- 2.65: -32
- 3.15: -19
- 3.65: -11
- 4.65: -5
- 5.65: -2
- 7.65: -1

Cc1cncs1 and C1CCOC1 (tetrahydrofuran), C···O:

- 2.75: -9
- 2.95: -20
- 3.15: -22
- 3.35: -21
- 3.55: -18
- 3.85: -14
- 4.15: -10
- 4.65: -6
- 5.15: -4
- 6.15: -2
- 7.15: -1
- 9.15: 0